Enthalpies of isomers, calculated (gas phase, 298.15 K, ±1 kJ/mol)

C11H14BrN3:

isomer	enthalpy above the lowest of these (kJ/mol)
C=C[C@]12Nc3c[nH]cc3[C@@H]1CCN[C@H]2Br	20
C=C[C@]12Nc3c[nH]cc3[C@@H]1CCN[C@@H]2Br	29
C=C[C@]12Nc3c[nH]cc3[C@H]1CCN[C@@H]2Br	0
C=C[C@]12Nc3c[nH]cc3[C@H]1CCN[C@H]2Br	13

C8H10O2:

isomer	enthalpy above the lowest of these (kJ/mol)
C=C(C)CC=C=CC(=O)O	27
CC#C[C@H]1C[C@@H]1C(=O)OC	87
O=C(O)C=C=CCC1CC1	65
C#CCOC(=O)CC1CC1	129
CC(=O)C[C@H]1C=C1C(C)=O	124
OCC/C=C/c1ccco1	0
C=C/C=C/O[C@H](C=C)C=O	119
COC(=O)C=C=CC1CC1	107

C10H18O2S:

isomer	enthalpy above the lowest of these (kJ/mol)
CS(=O)(=O)/C=C/C1CCCCCC1	0
CS(=O)(=O)/C=C\C1CCCCCC1	8